**Electron affinities of radicals (computed, gas phase, 298.15 K, ±0.019 eV)**

radical         anion            electron affinity (eV)
[O]C1CCN(Cl)C1  [O-]C1CCN(Cl)C1  2.317